Distorted molecules, calculated forces (meV/Å, ±9) and positions (Å). Atoms in the order of the SMILES, hydrogens last

C=CCOC/C=C\C(C)C

Energy above the relaxed shape: 307 meV

| atom | Fx (meV/Å) | Fy (meV/Å) | Fz (meV/Å) | x (Å) | y (Å) | z (Å) |
| --- | --- | --- | --- | --- | --- | --- |
| C1 | 199 | 3007 | -1459 | 0.939 | 2.480 | 0.743 |
| C2 | 2290 | -1540 | 465 | 1.914 | 1.691 | 1.069 |
| C3 | -684 | -22 | 382 | 1.747 | 0.372 | 1.756 |
| O4 | 76 | -60 | -320 | 2.426 | -0.679 | 1.110 |
| C5 | -1059 | -561 | -440 | 1.805 | -1.059 | -0.099 |
| C6 | 1134 | -98 | 1007 | 0.553 | -1.880 | 0.136 |
| C7 | -1939 | 454 | -757 | -0.691 | -1.529 | -0.122 |
| C8 | 255 | -927 | 1153 | -1.220 | -0.265 | -0.842 |
| C9 | 1407 | -125 | 741 | -1.798 | -0.617 | -2.214 |
| C10 | -98 | 538 | -1426 | -2.287 | 0.378 | 0.048 |
| H11 | -1631 | -449 | 327 | -0.052 | 2.239 | 0.945 |
| H12 | -127 | -1208 | 598 | 1.110 | 3.476 | 0.247 |
| H13 | -513 | 210 | -66 | 2.972 | 1.910 | 0.868 |
| H14 | 256 | 7 | -210 | 0.676 | 0.140 | 1.903 |
| H15 | 188 | 146 | 290 | 2.184 | 0.402 | 2.744 |
| H16 | 520 | 12 | -23 | 2.487 | -1.692 | -0.646 |
| H17 | 278 | 225 | 96 | 1.542 | -0.212 | -0.734 |
| H18 | 8 | 204 | -317 | 0.713 | -2.793 | 0.720 |
| H19 | 460 | 386 | -201 | -1.496 | -2.228 | 0.182 |
| H20 | -48 | 167 | -303 | -0.379 | 0.420 | -0.921 |
| H21 | -397 | 619 | -424 | -2.179 | 0.253 | -2.694 |
| H22 | -573 | -410 | 25 | -2.555 | -1.366 | -2.121 |
| H23 | -54 | -106 | -392 | -0.978 | -1.025 | -2.795 |
| H24 | -533 | -419 | 36 | -3.110 | -0.295 | 0.182 |
| H25 | 121 | -347 | 350 | -2.673 | 1.285 | -0.455 |
| H26 | 462 | 295 | 863 | -1.928 | 0.637 | 1.012 |

COC[C@H](Br)CP(C)C

Energy above the relaxed shape: 1497 meV

| atom | Fx (meV/Å) | Fy (meV/Å) | Fz (meV/Å) | x (Å) | y (Å) | z (Å) |
| --- | --- | --- | --- | --- | --- | --- |
| C1 | -772 | -3530 | 3815 | 0.311 | -2.901 | 1.748 |
| O2 | -2896 | 3888 | -2783 | -0.458 | -1.980 | 1.235 |
| C3 | -2283 | 951 | 3515 | -0.443 | -1.899 | -0.256 |
| C4 | 3454 | -175 | -232 | -1.365 | -0.728 | -0.644 |
| Br5 | -47 | 171 | -602 | -1.333 | -0.771 | -2.577 |
| C6 | -3585 | -172 | -974 | -0.839 | 0.607 | -0.069 |
| P7 | 1672 | -79 | 549 | 0.825 | 1.120 | -0.447 |
| C8 | -519 | 2691 | 1667 | 0.669 | 2.251 | -1.878 |
| C9 | 3589 | 559 | -2996 | 0.973 | 2.304 | 0.975 |
| H10 | -28 | -594 | -237 | 0.022 | -3.896 | 1.421 |
| H11 | 2856 | 418 | -341 | 1.305 | -2.789 | 1.531 |
| H12 | 532 | 365 | -1971 | 0.138 | -2.952 | 2.905 |
| H13 | -539 | -1613 | -911 | -0.842 | -2.804 | -0.579 |
| H14 | 2315 | 450 | -1067 | 0.537 | -1.759 | -0.520 |
| H15 | -1695 | -197 | 703 | -2.355 | -0.930 | -0.413 |
| H16 | 901 | -695 | 996 | -1.583 | 1.380 | -0.484 |
| H17 | 413 | 681 | -165 | -1.022 | 0.417 | 1.002 |
| H18 | 102 | -410 | -890 | 0.421 | 1.703 | -2.750 |
| H19 | -1890 | -1073 | -23 | 1.664 | 2.854 | -1.966 |
| H20 | 1845 | -1015 | -579 | -0.241 | 2.970 | -1.654 |
| H21 | -167 | -1049 | 2050 | 1.096 | 1.757 | 1.837 |
| H22 | -1952 | 1328 | 314 | 0.266 | 3.054 | 0.976 |
| H23 | -1306 | -903 | 165 | 1.970 | 2.870 | 0.830 |